Electron affinities of radicals, calculated (isolated molecules, 298.15 K, ±0.5 kcal/mol)

| radical | anion | electron affinity (kcal/mol) |
| --- | --- | --- |
| C=NOC(=O)[CH]c1ccccc1 | C=NOC(=O)[CH-]c1ccccc1 | 49.6 |
| CC[N]C(=O)C(N)S | CC[N-]C(=O)C(N)S | 71.1 |
| CCNC(=O)[C](N)S | CCNC(=O)[C-](N)S | 28.0 |
| CCNC(=O)C(N)[S] | CCNC(=O)C(N)[S-] | 62.7 |
| [CH2]C(=O)CC(=O)C=CF | [CH2-]C(=O)CC(=O)C=CF | 56.5 |
| CC(=O)[CH]C(=O)C=CF | CC(=O)[CH-]C(=O)C=CF | 66.5 |
| CCCC([O])CN | CCCC([O-])CN | 49.7 |
| CCCC(O)C[NH] | CCCC(O)C[NH-] | 31.4 |
| [CH2]C(=O)Cc1cccc2ccccc12 | [CH2-]C(=O)Cc1cccc2ccccc12 | 47.6 |
| CC(=O)[CH]c1cccc2ccccc12 | CC(=O)[CH-]c1cccc2ccccc12 | 50.2 |
| [O]B(OCCCc1ccc2c(c1)CCC2)c1nn[nH]n1 | [O-]B(OCCCc1ccc2c(c1)CCC2)c1nn[nH]n1 | 85.7 |
| OB(OCCCc1ccc2c(c1)CCC2)C1=N[N]N=N1 | OB(OCCCc1ccc2c(c1)CCC2)c1nn[n-]n1 | 99.8 |
| CSCOC(=O)[C](N)CN | CSCOC(=O)[C-](N)CN | 29.7 |
| CSCOC(=O)C([NH])CN | CSCOC(=O)C([NH-])CN | 39.7 |
| CSCOC(=O)C(N)C[NH] | CSCOC(=O)C(N)C[NH-] | 33.3 |
| [O]C(=O)CCC(=O)F | O=C([O-])CCC(=O)F | 87.4 |
| O=C(O)[CH]CC(=O)F | O=C(O)[CH-]CC(=O)F | 51.0 |
| O=C(F)[CH]CC(=O)O | O=C(F)[CH-]CC(=O)O | 67.9 |
| [CH2]C(=O)c1cccc(NCCc2ccccc2)c1 | [CH2-]C(=O)c1cccc(NCCc2ccccc2)c1 | 45.8 |
| CC(=O)c1cccc([N]CCc2ccccc2)c1 | CC(=O)c1cccc([N-]CCc2ccccc2)c1 | 48.9 |